Bonds broken and formed (calculated, gas phase, 298.15 K, bond dissociation enthalpies in kcal/mol, machine-learned potential, ±0.6 kcal/mol)

C=CCOc1cccc(C#N)c1 + ammonia, N -> C=CCN + N#Cc1cccc(O)c1; broken C-O in C=CCOc1cccc(C#N)c1 54.5, N-H in ammonia, N 107.2; formed C-N in C=CCN 71.0, O-H in N#Cc1cccc(O)c1 90.1; ΔH 161.7 - 161.1 = 0.6 kcal/mol

C=CCOc1cccc(C(F)(F)F)c1 + ammonia, N -> Nc1cccc(C(F)(F)F)c1 + allyl alcohol, C=CCO; broken C-O in C=CCOc1cccc(C(F)(F)F)c1 102.7, N-H in ammonia, N 107.2; formed C-N in Nc1cccc(C(F)(F)F)c1 105.1, O-H in allyl alcohol, C=CCO 105.6; ΔH 209.9 - 210.7 = -0.8 kcal/mol

C=CCOc1cccc(C(N)=O)c1 + hydrogen bromide, Br -> NC(=O)c1cccc(Br)c1 + allyl alcohol, C=CCO; broken C-O in C=CCOc1cccc(C(N)=O)c1 102.8, Br-H in hydrogen bromide, Br 87.2; formed C-Br in NC(=O)c1cccc(Br)c1 81.9, O-H in allyl alcohol, C=CCO 105.6; ΔH 190.0 - 187.5 = 2.5 kcal/mol

C=CCOc1cccc(CO)c1 + chlorine, ClCl -> C=CCOc1cccc(C(O)Cl)c1 + hydrogen chloride, Cl; broken C-H in C=CCOc1cccc(CO)c1 84.1, Cl-Cl in chlorine, ClCl 57.8; formed C-Cl in C=CCOc1cccc(C(O)Cl)c1 71.9, H-Cl in hydrogen chloride, Cl 103.0; ΔH 141.9 - 174.9 = -33.0 kcal/mol

C=CCOc1cccc(OC(C)=O)c1 + water, O -> methanol, CO + C=CCOc1cccc(OC=O)c1; broken C-C in C=CCOc1cccc(OC(C)=O)c1 93.0, O-H in water, O 118.6; formed C-O in methanol, CO 91.8, C-H in C=CCOc1cccc(OC=O)c1 97.2; ΔH 211.6 - 189.0 = 22.6 kcal/mol